## Conformers (calculated, gas phase, atoms numbered as in the SMILES, hydrogens last, ±0.4 kJ/mol)

### N[C@H]1CCC[C@H]1[C@H](O)[C@H]1CCCCSC1

{"conformer": "1", "shape": "H16-N1-C2-C3 -41°; C5-C6-C7-O8 60°; C6-C7-O8-H27 49°; C6-C7-C9-C10 174°; hydrogen bond O8-H···N1 1.90 Å", "relative_energy_kj_per_mol": 0.00}
{"conformer": "2", "shape": "H16-N1-C2-C3 -40°; C5-C6-C7-O8 55°; C6-C7-O8-H27 51°; C6-C7-C9-C10 -59°; hydrogen bond O8-H···N1 1.92 Å", "relative_energy_kj_per_mol": 7.44}
{"conformer": "3", "shape": "H16-N1-C2-C3 80°; C5-C6-C7-O8 47°; C6-C7-O8-H27 57°; C6-C7-C9-C10 65°; hydrogen bond O8-H···N1 1.98 Å", "relative_energy_kj_per_mol": 8.19}
{"conformer": "4", "shape": "H16-N1-C2-C3 -54°; C5-C6-C7-O8 -51°; C6-C7-O8-H27 177°; C6-C7-C9-C10 -80°", "relative_energy_kj_per_mol": 13.73}
{"conformer": "5", "shape": "H16-N1-C2-C3 -52°; C5-C6-C7-O8 -63°; C6-C7-O8-H27 166°; C6-C7-C9-C10 57°", "relative_energy_kj_per_mol": 15.84}

### N[C@H]1CCC[C@H]1[C@H](O)[C@@H]1CCCCSC1

{"conformer": "1", "shape": "H16-N1-C2-C3 52°; C5-C6-C7-O8 64°; C6-C7-O8-H27 62°; C6-C7-C9-C10 -59°; hydrogen bond O8-H···N1 1.96 Å", "relative_energy_kj_per_mol": 0.00}
{"conformer": "2", "shape": "H16-N1-C2-C3 162°; C5-C6-C7-O8 49°; C6-C7-O8-H27 48°; C6-C7-C9-C10 -70°; hydrogen bond O8-H···N1 1.94 Å", "relative_energy_kj_per_mol": 3.82}
{"conformer": "3", "shape": "H16-N1-C2-C3 177°; C5-C6-C7-O8 -62°; C6-C7-O8-H27 56°; C6-C7-C9-C10 -174°", "relative_energy_kj_per_mol": 9.84}
{"conformer": "4", "shape": "H16-N1-C2-C3 41°; C5-C6-C7-O8 56°; C6-C7-O8-H27 56°; C6-C7-C9-C10 -153°; hydrogen bond O8-H···N1 1.96 Å", "relative_energy_kj_per_mol": 14.61}
{"conformer": "5", "shape": "H16-N1-C2-C3 -58°; C5-C6-C7-O8 -60°; C6-C7-O8-H27 166°; C6-C7-C9-C10 -177°", "relative_energy_kj_per_mol": 17.46}

### C=Cc1cc(-c2ccccc2)ccn1

{"conformer": "1", "shape": "C1-C2-C3-C4 179°; C4-C5-C6-C7 -37°", "relative_energy_kj_per_mol": 0.00}
{"conformer": "2", "shape": "C1-C2-C3-C4 -13°; C4-C5-C6-C7 142°", "relative_energy_kj_per_mol": 2.94}

### CSCS(=O)(=O)NCC#N

{"conformer": "1", "shape": "C1-S2-C3-S4 -80°; S2-C3-S4-O5 58°; C3-S4-N7-C8 -77°; S4-N7-C8-C9 76°", "relative_energy_kj_per_mol": 0.00}
{"conformer": "2", "shape": "C1-S2-C3-S4 -82°; S2-C3-S4-O5 53°; C3-S4-N7-C8 104°; S4-N7-C8-C9 -174°", "relative_energy_kj_per_mol": 8.58}
{"conformer": "3", "shape": "C1-S2-C3-S4 81°; S2-C3-S4-O5 -54°; C3-S4-N7-C8 -104°; S4-N7-C8-C9 -83°", "relative_energy_kj_per_mol": 8.96}
{"conformer": "4", "shape": "C1-S2-C3-S4 -79°; S2-C3-S4-O5 59°; C3-S4-N7-C8 -69°; S4-N7-C8-C9 -165°", "relative_energy_kj_per_mol": 10.00}

### CC(=O)NCN(C=O)CCc1ccccc1

{"conformer": "1", "shape": "C1-C2-N4-C5 173°; C2-N4-C5-N6 -98°; N4-C5-N6-C7 -61°; C5-N6-C7-O8 1°; C5-N6-C9-C10 -73°", "relative_energy_kj_per_mol": 0.00}
{"conformer": "2", "shape": "C1-C2-N4-C5 -178°; C2-N4-C5-N6 -104°; N4-C5-N6-C7 -121°; C5-N6-C7-O8 -174°; C5-N6-C9-C10 -122°", "relative_energy_kj_per_mol": 4.71}
{"conformer": "3", "shape": "C1-C2-N4-C5 177°; C2-N4-C5-N6 -90°; N4-C5-N6-C7 -103°; C5-N6-C7-O8 177°; C5-N6-C9-C10 -96°", "relative_energy_kj_per_mol": 12.36}
{"conformer": "4", "shape": "C1-C2-N4-C5 174°; C2-N4-C5-N6 -78°; N4-C5-N6-C7 -68°; C5-N6-C7-O8 0°; C5-N6-C9-C10 76°", "relative_energy_kj_per_mol": 15.43}
{"conformer": "5", "shape": "C1-C2-N4-C5 -178°; C2-N4-C5-N6 78°; N4-C5-N6-C7 -104°; C5-N6-C7-O8 177°; C5-N6-C9-C10 -97°", "relative_energy_kj_per_mol": 18.18}

### C/N=C(\CN)N(C)C

{"conformer": "1", "shape": "N2-C3-C4-N5 113°; C3-C4-N5-H14 48°; N2-C3-N6-C7 5°", "relative_energy_kj_per_mol": 0.00}
{"conformer": "2", "shape": "N2-C3-C4-N5 -80°; C3-C4-N5-H14 -64°; N2-C3-N6-C7 140°", "relative_energy_kj_per_mol": 1.20}